# Bond lengths and angles of C=C[C@H](CCl)N/C=C/C=O (calculated, isolated molecules, atoms numbered as in the SMILES, hydrogens last)

bond: length (Å)
C1=C2: 1.330
C2-C3: 1.504
C3-C4: 1.520
C4-Cl5: 1.790
C3-N6: 1.449
N6-C7: 1.357
C7=C8: 1.352
C8-C9: 1.447
C9=O10: 1.216

angle: value (degrees)
C1-C2-C3: 123.3
C2-C3-C4: 112.6
C2-C3-N6: 112.6
C4-C3-N6: 108.9
C3-C4-Cl5: 111.6
C3-N6-C7: 122.7
N6-C7-C8: 127.6
C7-C8-C9: 118.5
C8-C9-O10: 125.1